# Geometry and vibrations, calculated (isolated molecules, Å, at the energy minimum)

## NS(=O)(=O)C1(C(=O)NC[C@@]23CCCS[C@@H]2CSC3)CCCCC1, C15H26N2O3S3

Vibrational wavenumbers, cm⁻¹: 20, 35, 42, 71, 79, 99, 109, 121, 135, 143, 161, 181, 195, 230, 240, 264, 270, 275, 279, 286, 312, 332, 346, 353, 369, 388, 396, 430, 432, 447, 480, 485, 503, 523, 543, 577, 594, 606, 626, 663, 693, 711, 724, 756, 760, 768, 787, 790, 818, 847, 859, 889, 892, 904, 907, 924, 931, 935, 949, 956, 977, 1001, 1033, 1043, 1059, 1065, 1083, 1085, 1095, 1107, 1117, 1137, 1153, 1155, 1172, 1177, 1180, 1188, 1210, 1233, 1242, 1243, 1270, 1285, 1293, 1297, 1303, 1314, 1321, 1329, 1330, 1355, 1360, 1372, 1378, 1381, 1391, 1394, 1397, 1400, 1406, 1471, 1479, 1479, 1485, 1490, 1490, 1494, 1496, 1497, 1510, 1511, 1588, 1590, 1744, 3015, 3021, 3028, 3032, 3038, 3047, 3049, 3055, 3060, 3062, 3063, 3074, 3081, 3081, 3083, 3092, 3099, 3103, 3108, 3115, 3122, 3133, 3137, 3532, 3592, 3647
Zero-point energy: 1092.0 kJ/mol
Entropy at 298.15 K (vibrations below 60 cm^-1 counted as 60): 651.5 J/(mol K)
Rotational constants (GHz): 0.415, 0.139, 0.125

49
NS(=O)(=O)C1(C(=O)NC[C@@]23CCCS[C@@H]2CSC3)CCCCC1 C15H26N2O3S3
C -2.3139 -2.6486 1.0623
S 0.7855 1.8262 0.2908
C -0.6241 -0.0139 -1.0505
H 0.5197 3.8641 1.1167
C -1.0437 -1.9982 1.6056
H -2.1936 1.7790 -1.8050
S -1.0435 -2.2444 3.4053
H -0.7724 -2.5727 -1.0639
H -1.0495 -0.9237 1.4178
H -1.9149 2.3632 -0.1933
H 0.1389 -4.5612 1.9800
H -2.3358 4.1676 -1.8888
H 0.7422 -1.7312 4.8388
H 1.7185 -1.2478 1.2755
H 1.5755 -3.5090 3.3075
H 0.9684 -2.8506 -1.0725
H 1.2662 3.0512 -3.9377
C 1.5162 -2.2976 1.5061
C -0.6140 3.7331 -3.1138
H 0.6865 -0.5897 3.4900
N 1.0134 3.4487 0.3395
C 0.1514 -2.6730 0.9085
H 0.4215 -4.7291 0.2366
S -1.9117 -4.4000 0.7304
H 2.6617 -2.1265 3.3022
H -0.5048 4.7497 -3.4925
H 1.3058 -0.5019 -0.6752
O 2.0879 1.2483 0.0928
H -1.2107 3.1809 -3.8462
C -1.4859 2.3405 -1.1958
C -1.3363 3.7467 -1.7730
C -0.2100 1.4849 -1.1838
C 0.1644 -2.2929 -0.5883
H -2.6236 -2.1598 0.1420
H -0.7949 4.3953 -1.0862
C 0.6202 -1.6459 3.7599
N 0.3869 -0.8816 -0.8363
H 1.3705 3.6461 -2.2914
H 2.2834 -2.8866 0.9946
H 1.9989 3.6693 0.3335
C 0.7491 3.0684 -2.9775
C 0.6033 1.6335 -2.4838
O -0.0083 1.4589 1.4232
H 0.0567 1.0624 -3.2401
C -0.1266 -4.1752 0.9991
O -1.7846 -0.3528 -1.1950
H 1.5753 1.1564 -2.3662
C 1.6623 -2.4616 3.0146
H -3.1275 -2.5992 1.7833

## NS(=O)(=O)C1(C(=O)NC[C@@]23CCCS[C@H]2CSC3)CCCCC1, C15H26N2O3S3

Vibrational wavenumbers, cm⁻¹: 15, 30, 40, 74, 83, 88, 119, 126, 136, 163, 166, 169, 196, 241, 251, 272, 274, 282, 301, 312, 325, 345, 360, 363, 376, 388, 390, 416, 450, 454, 467, 499, 513, 518, 534, 560, 573, 585, 607, 683, 695, 722, 739, 739, 746, 783, 808, 830, 838, 849, 855, 880, 893, 909, 912, 925, 928, 930, 951, 957, 989, 1003, 1052, 1059, 1064, 1070, 1083, 1086, 1097, 1120, 1122, 1131, 1142, 1152, 1174, 1182, 1185, 1203, 1208, 1224, 1233, 1249, 1267, 1274, 1297, 1302, 1310, 1315, 1318, 1327, 1345, 1358, 1360, 1374, 1383, 1384, 1387, 1394, 1396, 1404, 1408, 1470, 1480, 1485, 1487, 1494, 1495, 1496, 1506, 1507, 1508, 1523, 1580, 1611, 1708, 3019, 3022, 3024, 3027, 3030, 3034, 3038, 3040, 3046, 3061, 3066, 3070, 3073, 3080, 3084, 3087, 3088, 3092, 3109, 3118, 3127, 3129, 3137, 3483, 3613, 3659
Zero-point energy: 1093.2 kJ/mol
Entropy at 298.15 K (vibrations below 60 cm^-1 counted as 60): 647.3 J/(mol K)
Rotational constants (GHz): 0.351, 0.136, 0.125

49
NS(=O)(=O)C1(C(=O)NC[C@@]23CCCS[C@H]2CSC3)CCCCC1 C15H26N2O3S3
S 1.7271 -2.9669 -2.4472
H -1.9777 -2.0346 2.6293
H 0.2966 1.4787 2.5699
H -2.7182 1.5817 2.0675
H 3.6771 -1.8652 -1.5130
O -4.2747 -0.0223 0.8556
C 0.5092 -1.6040 -2.4183
H -2.3225 -2.5960 0.0775
H 3.8719 -2.1799 -3.2455
H -0.0186 -0.8961 3.5985
C -1.7243 -0.2144 1.5108
H -1.2607 -1.1252 4.8146
H -0.4268 0.9823 -1.9624
O -0.3433 -2.0305 0.7811
H -0.8007 2.7628 3.0470
H 0.3488 0.8415 -3.5214
H -3.7592 -2.5075 0.9463
H -1.5116 1.8490 0.8423
H 1.5559 2.3402 -1.1385
H -0.3047 1.1805 4.9291
H 0.7663 3.0608 -2.5299
C 0.5482 0.9255 -2.4487
H -2.0158 1.2159 4.5334
C 2.6790 2.2076 -2.9583
C 3.1737 -1.8528 -2.4796
S 3.7781 0.8488 -2.4795
H 2.5008 2.1448 -4.0338
H 2.3812 0.2799 -0.2519
C -1.0208 -0.5800 3.9017
H -3.0321 -0.7015 3.1322
C -2.0202 -0.9630 2.8135
C -1.7076 1.2996 1.7659
C -0.7312 1.6880 2.8764
H 1.7861 -1.3853 -0.1799
C -1.0314 0.9216 4.1586
C 2.5958 -0.4829 -2.7885
C -0.4779 -0.8120 0.8363
C 1.2773 -0.3454 -2.0090
S -3.0528 -0.5179 0.3067
H 0.1676 1.0253 0.3157
H 2.3394 -0.4506 -3.8520
C 1.3554 2.2006 -2.2043
H 3.2388 3.1214 -2.7648
H 0.0738 -1.4820 -3.4093
C 1.5424 -0.3711 -0.4919
O -2.5565 -0.0332 -0.9440
N -3.2214 -2.1334 0.1770
H -0.2787 -1.8527 -1.7114
N 0.3989 0.0494 0.2958

## CC(C)[C@@]1([C@H](C)c2cccc(Oc3ncns3)c2)Cc2cc[nH]c21, C19H21N3OS

Vibrational wavenumbers, cm⁻¹: 21, 33, 43, 56, 61, 81, 87, 97, 150, 177, 197, 214, 224, 237, 245, 259, 264, 272, 278, 313, 321, 352, 358, 390, 407, 446, 476, 513, 550, 558, 563, 579, 598, 610, 620, 651, 662, 672, 708, 716, 738, 744, 753, 770, 795, 833, 843, 856, 865, 881, 905, 923, 923, 924, 926, 930, 943, 971, 993, 997, 1000, 1019, 1036, 1056, 1072, 1096, 1103, 1120, 1130, 1149, 1162, 1174, 1183, 1188, 1216, 1221, 1222, 1247, 1267, 1273, 1303, 1314, 1323, 1338, 1341, 1361, 1366, 1381, 1400, 1415, 1419, 1448, 1463, 1473, 1478, 1482, 1498, 1500, 1503, 1511, 1515, 1521, 1525, 1529, 1554, 1618, 1633, 1656, 3022, 3027, 3031, 3034, 3045, 3055, 3098, 3104, 3112, 3117, 3120, 3124, 3130, 3191, 3193, 3207, 3216, 3220, 3241, 3259, 3533
Zero-point energy: 965.7 kJ/mol
Entropy at 298.15 K (vibrations below 60 cm^-1 counted as 60): 634.4 J/(mol K)
Rotational constants (GHz): 0.349, 0.176, 0.136

45
CC(C)[C@@]1([C@H](C)c2cccc(Oc3ncns3)c2)Cc2cc[nH]c21 C19H21N3OS
H 2.3874 2.5013 1.9216
C -1.1413 0.7462 3.3377
H -1.6536 3.4797 -2.4586
N -0.9493 -2.1365 -2.5785
H -1.7066 0.4756 -0.0594
H -2.8556 0.9254 1.2005
C -1.9174 0.4043 1.0068
H 2.2830 -3.5515 2.3653
C 1.4132 -1.4759 2.0321
H 0.8850 3.2421 1.4002
N -1.1606 -3.9865 -3.9735
C -0.1271 0.5263 -2.9436
H -0.3098 -2.0289 -0.6177
H 2.2862 3.2672 0.3351
C 1.6705 -2.8587 1.8143
C 1.5896 -0.0746 2.6020
S -0.4983 -2.8367 -4.9681
C -0.7998 0.9913 1.8711
H -1.0598 -0.3153 3.5787
H 0.8119 -4.1312 0.1972
H -0.7871 2.0729 1.7133
C -1.0166 2.6264 -2.2749
H -0.3190 3.3780 -0.4022
C 1.3374 1.3254 0.4454
H -0.4901 1.3026 4.0100
H -1.5416 1.6187 -4.1177
O -0.0161 -0.4510 -3.9465
C 1.7418 2.6626 1.0600
H -1.7420 -4.0141 -1.9884
C 0.9232 -3.1822 0.6930
C -0.9653 1.5954 -3.2049
H -2.0602 -0.6492 1.2529
H 1.2529 0.0854 3.6225
H 2.2551 0.7790 0.2071
C 0.5804 0.4222 1.4538
H 2.5908 0.3437 2.4887
C -0.4755 -1.6718 -3.7014
H 1.2994 -0.3962 -1.6427
C 0.5678 -1.0480 1.0676
C -0.2572 2.5658 -1.1118
N 0.2442 -2.0708 0.2267
C 0.5701 1.4729 -0.8491
C 0.6470 0.4520 -1.8006
C -1.3186 -3.4386 -2.7984
H -2.1682 1.0555 3.5345

## C=C[C@@H](CC)C[C@@H](C=C)OC(F)(F)F, C10H15F3O

Vibrational wavenumbers, cm⁻¹: 14, 32, 54, 61, 84, 90, 98, 130, 180, 226, 233, 258, 296, 323, 329, 345, 421, 449, 475, 479, 534, 618, 636, 680, 695, 724, 776, 832, 883, 897, 937, 940, 957, 975, 1016, 1026, 1033, 1042, 1050, 1077, 1123, 1129, 1169, 1176, 1213, 1245, 1274, 1284, 1296, 1318, 1320, 1328, 1346, 1361, 1374, 1381, 1406, 1419, 1464, 1471, 1489, 1499, 1505, 1514, 1691, 1699, 3021, 3030, 3036, 3039, 3065, 3083, 3099, 3112, 3122, 3123, 3142, 3146, 3162, 3234, 3242
Zero-point energy: 622.4 kJ/mol
Entropy at 298.15 K (vibrations below 60 cm^-1 counted as 60): 529.2 J/(mol K)
Rotational constants (GHz): 1.091, 0.352, 0.327

29
C=C[C@@H](CC)C[C@@H](C=C)OC(F)(F)F C10H15F3O
H 1.3778 -1.0638 -0.1927
C 1.3132 2.0003 -0.8060
H -3.2721 3.0575 -0.7849
C -2.1385 1.2278 -0.5461
C 0.8602 -1.0368 1.8670
C 1.2330 -3.4284 -0.5086
C -0.7494 0.7281 -0.1348
C -2.2669 2.7430 -0.5091
H -2.0591 3.1226 0.4919
C 0.5560 -1.3836 0.4472
H 2.0896 -0.0636 3.2711
F 1.0109 -4.7310 -0.4738
C 0.2964 1.1928 -1.1044
H 0.1905 0.8260 -2.1228
H -2.8779 0.7793 0.1212
H -2.3620 0.8573 -1.5508
C 1.9126 -0.3106 2.2345
H -0.9675 -1.2207 -1.0327
H 1.4467 2.3817 0.1982
H 2.0329 2.3013 -1.5537
H 2.6224 0.0545 1.5039
C -0.7571 -0.8001 -0.0465
O 0.4367 -2.8360 0.3787
H -1.5637 3.2152 -1.1935
F 1.0161 -3.0020 -1.7643
H -0.5120 1.1399 0.8510
F 2.5339 -3.2194 -0.2655
H 0.1535 -1.4031 2.6033
H -1.5563 -1.1283 0.6221

## C=C[C@@H](CC)C[C@H](C=C)OC(F)(F)F, C10H15F3O

Vibrational wavenumbers, cm⁻¹: 22, 38, 50, 70, 82, 92, 103, 136, 177, 222, 224, 258, 309, 321, 339, 351, 431, 443, 478, 486, 524, 611, 629, 679, 695, 721, 776, 818, 872, 923, 945, 947, 953, 968, 1013, 1024, 1030, 1038, 1049, 1090, 1123, 1134, 1180, 1182, 1200, 1244, 1273, 1276, 1291, 1312, 1320, 1322, 1327, 1366, 1380, 1388, 1408, 1419, 1465, 1469, 1477, 1496, 1505, 1513, 1692, 1698, 3018, 3032, 3039, 3042, 3064, 3075, 3087, 3112, 3117, 3122, 3146, 3146, 3165, 3236, 3242
Zero-point energy: 622.3 kJ/mol
Entropy at 298.15 K (vibrations below 60 cm^-1 counted as 60): 527.1 J/(mol K)
Rotational constants (GHz): 0.893, 0.427, 0.365

29
C=C[C@@H](CC)C[C@H](C=C)OC(F)(F)F C10H15F3O
H -1.2907 -0.3223 0.5729
C -1.4862 -2.6708 1.9834
C -1.1726 2.4988 -1.1224
O -0.4865 2.0529 -0.0691
C -0.1417 -1.6902 -0.5710
H -0.3587 -1.0228 2.7828
F -2.1703 3.2493 -0.6832
C -1.0000 -1.7839 -1.5856
H 0.7790 -2.2690 -0.6007
C -0.3262 -1.6891 1.9179
F -0.4357 3.2306 -1.9641
C 0.7810 0.2183 0.7271
H -0.8007 -2.4238 -2.4335
C 0.7086 1.2717 -0.3629
F -1.6978 1.5022 -1.8525
H 2.6208 1.6378 -2.2661
H 1.7563 -0.2701 0.6594
H -1.4536 -3.2548 2.9019
H -1.9237 -1.2205 -1.5915
H 2.0502 2.7615 0.5339
H 3.6527 2.8451 -1.3219
C 2.7725 2.2213 -1.3673
C -0.3273 -0.8348 0.6465
C 1.9035 2.1685 -0.3617
H -1.4659 -3.3610 1.1414
H 0.5867 0.7973 -1.3379
H 0.6239 -2.2288 1.9774
H 0.7419 0.7287 1.6925
H -2.4395 -2.1422 1.9543

## C=C(C)[C@@H]1CC[C@@H](c2ccc(F)cc2)C1, C14H17F

Vibrational wavenumbers, cm⁻¹: 25, 32, 53, 94, 155, 161, 194, 208, 247, 261, 335, 370, 410, 414, 425, 470, 508, 538, 550, 560, 606, 651, 719, 729, 749, 829, 830, 844, 849, 881, 912, 927, 932, 950, 955, 975, 977, 1011, 1022, 1025, 1034, 1069, 1099, 1111, 1128, 1152, 1177, 1195, 1231, 1250, 1264, 1277, 1285, 1302, 1313, 1322, 1326, 1334, 1341, 1379, 1402, 1418, 1451, 1451, 1489, 1494, 1499, 1502, 1512, 1551, 1643, 1658, 1702, 2978, 3028, 3034, 3041, 3044, 3057, 3088, 3100, 3104, 3107, 3126, 3149, 3170, 3178, 3213, 3214, 3237
Zero-point energy: 721.4 kJ/mol
Entropy at 298.15 K (vibrations below 60 cm^-1 counted as 60): 488.1 J/(mol K)
Rotational constants (GHz): 1.577, 0.258, 0.239

32
C=C(C)[C@@H]1CC[C@@H](c2ccc(F)cc2)C1 C14H17F
H -1.7049 -2.0166 -1.6726
H 0.2276 -0.5547 -2.0382
C 1.2697 1.6957 -0.7980
F 4.2116 3.7453 -1.1919
C 4.0175 1.5391 -0.4093
C -3.2009 0.2334 1.7412
H -3.3307 1.1384 1.1444
H -4.3362 -2.1947 1.4518
C 3.1971 0.4540 -0.1091
H 5.0868 1.5009 -0.2637
H -3.1507 -2.8899 0.2200
H 1.5546 -1.4165 0.5170
C 3.4325 2.6886 -0.9005
H -0.9464 -2.7226 -0.2415
C 0.9399 -0.6732 0.0076
H 0.2001 1.7676 -0.9517
H 3.6418 -0.4522 0.2807
C -2.7690 -0.9144 0.8747
C -0.2872 -0.3448 0.9023
C 0.3372 -1.3173 -1.2645
C -1.0406 -1.8091 -0.8346
C -1.5330 -0.6728 0.0555
H -1.7334 0.1916 -0.5921
C 2.0670 2.7911 -1.1014
H 0.9768 -2.1009 -1.6679
C -3.4508 -2.0616 0.8451
H -4.1394 0.0158 2.2467
H -0.2849 -0.9860 1.7859
C 1.8183 0.5116 -0.2973
H -2.4468 0.4567 2.4975
H -0.2728 0.6873 1.2489
H 1.6493 3.7100 -1.4851